Bird cut from potassium bromide, K18Br18, computed

Root-mean-square spreads of the atoms along three axes (Å): as cut 7.2 × 4.0 × 1.6, relaxed 5.8 × 2.4 × 1.9

Energy released: 18.6 eV, ±2%

As cut (Å):
Br -9.60 -0.02 -0.01
Br -6.41 -3.18 -0.01
K -6.35 0.00 0.01
Br -6.42 -0.00 3.21
Br -3.20 -12.83 -0.01
K -3.19 -3.19 -0.02
Br -3.19 0.02 -0.04
K -3.20 0.02 3.21
Br -3.20 9.60 3.22
K -3.18 12.79 3.24
Br -0.05 -15.97 -0.01
K 0.01 -12.81 0.01
Br -0.02 -12.81 3.17
Br -0.03 -9.59 0.02
K -0.00 -9.61 3.19
K -0.03 -6.39 0.00
Br -0.03 -6.39 3.20
Br 0.03 -3.20 -0.03
K 0.01 -3.18 3.19
K 0.02 0.03 0.03
Br -0.05 -0.01 3.19
Br -0.01 3.22 0.02
K 0.05 3.22 3.22
K -0.00 6.40 0.01
Br 0.01 6.42 3.22
K -0.01 9.60 3.20
Br -0.00 12.80 3.20
K -0.00 12.79 6.42
K 3.21 -3.21 -0.01
Br 3.19 -0.04 0.01
K 3.22 -0.01 3.20
Br 6.38 -3.22 -0.01
K 6.38 -3.19 3.18
K 6.40 0.01 -0.05
Br 6.40 -0.05 3.25
K 9.58 -0.03 3.21

Relaxed (Å):
Br (-3.77, 3.07, -1.66); Br (-4.19, -0.51, 1.29); K (-6.03, 1.86, 0.43); Br (-5.55, 3.76, 2.96); Br (2.72, -6.66, 5.62); K (-2.72, -0.03, -1.48); Br (-0.78, 1.32, 0.49); K (-2.75, 2.04, 2.96); Br (-8.28, 3.68, -0.77); K (-7.92, 5.44, 1.73); Br (0.37, -10.06, 3.93); K (3.26, -9.18, 3.69); Br (6.02, -7.37, 3.20); Br (2.30, -7.33, 1.07); K (3.58, -5.11, 2.99); K (0.11, -7.04, 3.75); Br (0.64, -3.90, 2.88); Br (-0.23, -2.09, -1.30); K (-1.18, -1.48, 1.91); K (1.91, 0.36, -0.83); Br (-0.28, 0.50, 4.34); Br (2.24, 3.49, -0.66); K (1.38, 2.67, 2.40); K (-0.80, 4.18, -0.69); Br (-1.09, 4.83, 2.42); K (-5.94, 5.31, -1.97); Br (-5.85, 7.36, 0.38); K (-3.78, 6.30, 2.44); K (1.44, -4.49, -0.18); Br (3.29, 0.06, 2.01); K (2.12, -1.51, 4.52); Br (4.64, -3.98, 0.09); K (5.28, -7.03, 0.20); K (5.77, -1.71, 1.95); Br (5.10, -2.93, 4.76); K (5.67, -5.81, 5.93)

---

Bracelet cut from gold, Au48

Root-mean-square spreads of the atoms along three axes (Å): as cut 6.5 × 5.2 × 1.2, relaxed 3.3 × 2.9 × 1.8

Energy released: 37.3 eV, error not measured

As cut (Å):
Au (-8.07, -2.00, -2.00); Au (-8.11, 0.01, -0.01); Au (-8.12, 2.00, -2.00); Au (-6.06, -6.06, -0.03); Au (-6.07, -4.07, -2.02); Au (-6.06, -2.03, 0.01); Au (-6.07, -0.01, -2.02); Au (-6.10, 1.99, -0.02); Au (-6.08, 4.04, -2.02); Au (-6.05, 6.03, -0.02); Au (-4.08, -8.07, -0.02); Au (-4.04, -6.07, -2.01); Au (-4.04, -4.08, 0.01); Au (-4.03, 4.03, 0.02); Au (-4.07, 6.08, -2.03); Au (-4.01, 8.14, 0.02); Au (-2.04, -8.10, -2.02); Au (-2.00, -6.07, 0.02); Au (-2.01, 6.05, 0.03); Au (-2.05, 8.08, -1.99); Au (0.01, 8.10, -0.03); Au (2.02, -8.11, -2.01); Au (1.99, 8.06, -2.02); Au (4.05, -8.08, -0.03); Au (4.07, -6.09, -2.00); Au (3.99, 6.04, -2.03); Au (4.05, 8.07, 0.02); Au (6.08, -8.09, -2.04); Au (6.05, -6.11, 0.02); Au (6.08, 0.01, -2.01); Au (6.05, 6.04, -0.04); Au (6.04, 8.09, -2.02); Au (8.07, -6.05, -2.00); Au (8.06, -4.07, 0.02); Au (8.09, -2.04, -2.06); Au (8.09, -2.02, 2.01); Au (8.12, -0.04, -4.03); Au (8.12, -0.01, 0.01); Au (8.09, 2.00, -2.02); Au (8.08, 4.06, 0.01); Au (8.05, 6.05, -2.01); Au (10.11, -2.03, 0.02); Au (10.11, -0.02, -2.01); Au (10.12, 0.03, 2.03); Au (10.14, 2.00, 0.02); Au (12.13, -2.06, -2.06); Au (12.14, 0.02, -0.01); Au (12.15, 2.01, -2.04)

Relaxed (Å):
Au (-3.80, -0.66, -2.60); Au (-3.36, 0.02, 0.04); Au (-3.02, 1.86, -1.89); Au (-2.67, -2.40, -0.80); Au (-1.73, -2.18, -3.45); Au (-0.80, -0.80, 0.48); Au (-1.75, 0.49, -3.94); Au (-1.51, 1.93, 0.41); Au (-1.82, 3.25, -3.87); Au (-1.66, 4.11, -1.30); Au (-0.36, -3.50, 0.06); Au (0.69, -3.43, -2.96); Au (0.59, -0.81, -3.45); Au (0.51, 1.93, -3.60); Au (0.42, 4.63, -3.10); Au (0.16, 6.11, -0.84); Au (-1.73, -4.55, -2.15); Au (1.56, -1.77, -0.79); Au (-0.67, 4.50, 1.16); Au (2.69, 5.80, -1.78); Au (2.00, 4.45, 0.46); Au (0.56, -5.73, -1.40); Au (2.48, 3.15, -2.14); Au (2.17, -4.47, 0.36); Au (2.95, -4.76, -2.31); Au (0.80, 1.01, -0.96); Au (0.81, 2.34, 1.68); Au (4.57, -3.37, -0.65); Au (4.54, -4.61, 1.74); Au (4.06, -0.51, -0.64); Au (1.64, -0.16, 1.47); Au (4.59, 4.20, -0.53); Au (3.25, -2.12, -2.97); Au (3.10, -2.33, 1.65); Au (5.95, -1.79, -2.33); Au (5.59, -2.29, 2.76); Au (5.04, -0.06, -4.12); Au (4.29, 0.10, 2.10); Au (4.92, 1.89, -2.03); Au (3.17, 1.93, 0.34); Au (2.76, 0.57, -2.88); Au (6.55, -1.72, 0.32); Au (7.22, 0.71, -2.65); Au (6.97, 0.04, 2.41); Au (5.79, 2.15, 1.02); Au (8.53, -1.37, -1.54); Au (7.86, 0.76, -0.02); Au (7.11, 3.16, -1.15)

---

Car cut from calcium oxide, Ca18O18

Root-mean-square spreads of the atoms along three axes (Å): as cut 4.0 × 2.3 × 2.1, relaxed 2.7 × 2.4 × 1.9

Energy released: 19.7 eV, ±2%

---

Dog cut from gold, Au52

Root-mean-square spreads of the atoms along three axes (Å): as cut 6.0 × 3.1 × 1.8, relaxed 4.1 × 2.5 × 2.0

Energy released: 23.4 eV, error not measured

---

Stick-man cut from gallium nitride, Ga10N10, heated, 1.5 ps at each temperature

| temperature (K) | bonds left from before heating | pieces | outcome |
| --- | --- | --- | --- |
| 300 | 100% | 1 | bends but holds |
| 700 | 100% | 1 | bends but holds |
| 1100 | 90% | 1 | bends but holds |
| 1600 | 90% | 1 | bends but holds |
| 2200 | 71% | 3 | loses a piece |

Pieces at the end of 2200 K: Ga6N5, Ga4N3 and N2

---

Tree cut from diamond, C19H28, heated, 1.5 ps at each temperature

| temperature (K) | bonds left from before heating | pieces | outcome |
| --- | --- | --- | --- |
| 300 | 100% | 1 | holds its shape |
| 700 | 100% | 1 | holds its shape |
| 1100 | 100% | 1 | holds its shape |
| 1600 | 100% | 1 | holds its shape |
| 2200 | 100% | 1 | holds its shape |